**Reaction energies (calculated, isolated molecules, 298.15 K, from a machine-learned potential, ±0.6 kcal/mol)**

reaction: type, heat of reaction (kcal/mol), ΔG (kcal/mol)
C1OCC(C2CO2)O1 + chlorine (ClCl) -> ClC1(C2CO2)COCO1 + hydrogen chloride (Cl): chlorination of a saturated carbon, -32.9, -32.3
C1OCC(C2CO2)O1 + water (O) -> OCC(O)C1COCO1: opening of the epoxide with water, -24.6, -13.5
C=C(C)C1COCO1 + hydrogen ([H][H]) -> CC(C)C1COCO1: hydrogenation of the C=C bond, -29.4, -20.7
C=C(C)C1COCO1 + chlorine (ClCl) -> C=C(CCl)C1COCO1 + hydrogen chloride (Cl): chlorination of a saturated carbon, -26.8, -26.1
C=CC1COCO1 + chlorine (ClCl) -> C=CC1OCOC1Cl + hydrogen chloride (Cl): chlorination of a saturated carbon, -32.4, -31.9
C=CC1COCO1 + 1,3-butadiene (C=CC=C) -> C1=CCC(C2COCO2)CC1: Diels-Alder reaction with 1,3-butadiene, -40.9, -26.1
C=CCC1COCO1 + 1,3-butadiene (C=CC=C) -> C1=CCC(CC2COCO2)CC1: Diels-Alder reaction with 1,3-butadiene, -39.3, -24.7
C=CCC1COCO1 + chlorine (ClCl) -> C=CCC1COC(Cl)O1 + hydrogen chloride (Cl): chlorination of a saturated carbon, -36.6, -35.9
CC#CC1COCO1 + methane (C) -> C#CC1COCO1 + ethane (CC): exchange of groups with methane, 7.5, 7.6
CC#CC1COCO1 + chlorine (ClCl) -> ClCC#CC1COCO1 + hydrogen chloride (Cl): chlorination of a saturated carbon, -23.9, -23.1
CC(=O)CC1COCO1 + methane (C) -> acetaldehyde (CC=O) + CCC1COCO1: exchange of groups with methane, 9.8, 7.8
CC(=O)CC1COCO1 + methane (C) -> acetone (CC(C)=O) + CC1COCO1: exchange of groups with methane, 2.8, 0.5
CC(=O)OC1COCO1 + water (O) -> acetic acid (CC(=O)O) + OC1COCO1: hydrolysis of the C(=O)-O bond, 0.3, -1.0
CC(=O)OC1COCO1 + chlorine (ClCl) -> CC(=O)OC1COC(Cl)O1 + hydrogen chloride (Cl): chlorination of a saturated carbon, -34.5, -33.6
CC1COCO1 + chlorine (ClCl) -> ClCC1COCO1 + hydrogen chloride (Cl): chlorination of a saturated carbon, -28.3, -27.5
CC1COCO1 + chlorine (ClCl) -> CC1OCOC1Cl + hydrogen chloride (Cl): chlorination of a saturated carbon, -33.4, -32.6
COC(=O)C1COCO1 + water (O) -> methanol (CO) + O=C(O)C1COCO1: hydrolysis of the C(=O)-O bond, 4.1, 3.4
COC(=O)C1COCO1 + chlorine (ClCl) -> COC(=O)C1(Cl)COCO1 + hydrogen chloride (Cl): chlorination of a saturated carbon, -29.4, -28.9
CP(C)C1COCO1 + chlorine (ClCl) -> CP(C)C1(Cl)COCO1 + hydrogen chloride (Cl): chlorination of a saturated carbon, -33.4, -32.7
CP(C)C1COCO1 + chlorine (ClCl) -> CP(C)C1COC(Cl)O1 + hydrogen chloride (Cl): chlorination of a saturated carbon, -36.6, -35.9
CS(=O)(=O)C1COCO1 + chlorine (ClCl) -> O=S(=O)(CCl)C1COCO1 + hydrogen chloride (Cl): chlorination of a saturated carbon, -22.5, -21.9
CS(=O)(=O)C1COCO1 + chlorine (ClCl) -> CS(=O)(=O)C1OCOC1Cl + hydrogen chloride (Cl): chlorination of a saturated carbon, -29.8, -29.8
CS(=O)C1COCO1 + chlorine (ClCl) -> CS(=O)C1COC(Cl)O1 + hydrogen chloride (Cl): chlorination of a saturated carbon, -34.6, -34.0
CS(=O)C1COCO1 + chlorine (ClCl) -> O=S(CCl)C1COCO1 + hydrogen chloride (Cl): chlorination of a saturated carbon, -24.3, -23.6